# Enthalpies of homolysis, computed (gas phase, 298.15 K, machine-learned potential, ±0.6 kcal/mol)

## O=C1NC(=O)C(C2CCC2)C1c1ccccc1

bond: radicals formed, enthalpy of homolysis (kcal/mol)
C-C: O=C1[CH]C(c2ccccc2)C(=O)N1 + [CH]1CCC1, 86.3
C-C: O=C1[CH]C(C2CCC2)C(=O)N1 + [c]1ccccc1 (phenyl radical), 96.8
N-H: O=C1[N]C(=O)C(C2CCC2)C1c1ccccc1 + [H] (hydrogen atom), 121.0
C-H: O=C1NC(=O)C(c2ccccc2)[C]1C1CCC1 + [H] (hydrogen atom), 90.7
C-H: O=C1NC(=O)C(c2ccccc2)C1[C]1CCC1 + [H] (hydrogen atom), 98.7
C-H: O=C1NC(=O)C(C2[CH]CC2)C1c1ccccc1 + [H] (hydrogen atom), 100.0
C-H: O=C1NC(=O)C(C2C[CH]C2)C1c1ccccc1 + [H] (hydrogen atom), 99.9
C-H: O=C1NC(=O)C(C2CCC2)[C]1c1ccccc1 + [H] (hydrogen atom), 81.6
C-H: O=C1NC(=O)C(C2CCC2)C1c1[c]cccc1 + [H] (hydrogen atom), 112.0
C-H: O=C1NC(=O)C(C2CCC2)C1c1c[c]ccc1 + [H] (hydrogen atom), 112.8
C-H: O=C1NC(=O)C(C2CCC2)C1c1cc[c]cc1 + [H] (hydrogen atom), 113.0

## O=C1NC(=O)C(C2CO2)C1OC(F)(F)F

C-C: O=C1[CH]C(OC(F)(F)F)C(=O)N1 + [CH]1CO1, 93.1
C-O: O=C1[CH]C(C2CO2)C(=O)N1 + [O]C(F)(F)F, 89.1
C-O: [O]C1C(=O)NC(=O)C1C1CO1 + F[C](F)F, 102.2
C-F: O=C1NC(=O)C(C2CO2)C1O[C](F)F + [F] (fluorine atom), 126.8
N-H: O=C1[N]C(=O)C(C2CO2)C1OC(F)(F)F + [H] (hydrogen atom), 122.2
C-H: O=C1NC(=O)C(OC(F)(F)F)[C]1C1CO1 + [H] (hydrogen atom), 92.7
C-H: O=C1NC(=O)C([C]2CO2)C1OC(F)(F)F + [H] (hydrogen atom), 103.5
C-H: O=C1NC(=O)C(C2[CH]O2)C1OC(F)(F)F + [H] (hydrogen atom), 104.5
C-H: O=C1NC(=O)C(C2CO2)[C]1OC(F)(F)F + [H] (hydrogen atom), 93.8

## O=C1NC(=O)C(CCl)C1CF

C-C: O=C1[CH]C(CF)C(=O)N1 + [CH2]Cl, 84.2
C-Cl: [CH2]C1C(=O)NC(=O)C1CF + [Cl] (chlorine atom), 84.7
C-C: O=C1[CH]C(CCl)C(=O)N1 + [CH2]F, 87.3
C-F: [CH2]C1C(=O)NC(=O)C1CCl + [F] (fluorine atom), 113.1
N-H: O=C1[N]C(=O)C(CCl)C1CF + [H] (hydrogen atom), 123.0
C-H: O=C1NC(=O)C(CF)[C]1CCl + [H] (hydrogen atom), 92.6
C-H: O=C1NC(=O)C(CF)C1[CH]Cl + [H] (hydrogen atom), 98.2
C-H: O=C1NC(=O)C(CCl)[C]1CF + [H] (hydrogen atom), 93.4
C-H: O=C1NC(=O)C(CCl)C1[CH]F + [H] (hydrogen atom), 100.3